Relaxed molecules, computed positions (Å). Atoms in the order of the SMILES, hydrogens last

# OOCCOC(F)(F)F

atom x y z
O1 -1.095 -2.366 -0.285
O2 -1.768 -1.169 0.198
C3 -0.896 -0.603 1.151
C4 0.359 -0.028 0.555
O5 -0.033 1.067 -0.288
C6 0.948 1.588 -1.029
F7 0.456 2.593 -1.728
F8 1.473 0.701 -1.886
F9 1.966 2.045 -0.289
H10 -1.184 -2.226 -1.234
H11 -0.630 -1.347 1.905
H12 -1.492 0.183 1.613
H13 0.884 -0.777 -0.033
H14 1.010 0.339 1.348

Bonds of each atom but hydrogen, with their lengths:
O1: O2 1.456, H10 0.963
O2: O1 1.456, C3 1.410
C3: O2 1.410, C4 1.504, H11 1.092, H12 1.089
C4: C3 1.504, O5 1.436, H13 1.087, H14 1.090
O5: C4 1.436, C6 1.335
C6: O5 1.335, F7 1.319, F8 1.340, F9 1.339
F7: C6 1.319
F8: C6 1.340
F9: C6 1.339

Angles: O1–O2–C3 106°, O2–C3–C4 114°, C3–C4–O5 107°, C4–O5–C6 115°, O5–C6–F7 108°, O5–C6–F8 113°, O5–C6–F9 113°, F7–C6–F8 108°, F7–C6–F9 108°, F8–C6–F9 106°

# COC(=O)C1=C[C@@H]1c1ccc(C)cc1

atom x y z
C1 -1.191 -2.142 -3.579
O2 -0.283 -1.743 -2.546
C3 0.033 -2.720 -1.688
O4 -0.373 -3.853 -1.760
C5 0.937 -2.228 -0.645
C6 1.522 -2.453 0.489
C7 1.676 -1.056 -0.069
C8 0.942 0.091 0.537
C9 1.517 1.362 0.536
C10 0.849 2.447 1.088
C11 -0.415 2.297 1.661
C12 -1.128 3.476 2.263
C13 -0.985 1.026 1.659
C14 -0.320 -0.062 1.106
H15 -1.367 -1.250 -4.168
H16 -2.117 -2.508 -3.144
H17 -0.749 -2.926 -4.188
H18 1.708 -3.095 1.329
H19 2.631 -0.785 -0.510
H20 2.495 1.502 0.095
H21 1.314 3.425 1.072
H22 -0.598 3.848 3.138
H23 -1.200 4.296 1.549
H24 -2.137 3.205 2.570
H25 -1.967 0.886 2.094
H26 -0.791 -1.037 1.115

Bonds of each atom but hydrogen, with their lengths:
C1: O2 1.432, H15 1.083, H16 1.087, H17 1.087
O2: C1 1.432, C3 1.338
C3: O2 1.338, O4 1.206, C5 1.465
O4: C3 1.206
C5: C3 1.465, C6 1.296, C7 1.500
C6: C5 1.296, C7 1.512, H18 1.073
C7: C5 1.500, C6 1.512, C8 1.491, H19 1.086
C8: C7 1.491, C9 1.395, C14 1.393
C9: C8 1.395, C10 1.389, H20 1.082
C10: C9 1.389, C11 1.396, H21 1.083
C11: C10 1.396, C12 1.504, C13 1.393
C12: C11 1.504, H22 1.089, H23 1.090, H24 1.089
C13: C11 1.393, C14 1.390, H25 1.083
C14: C8 1.393, C13 1.390, H26 1.083

Double bonds: C3=O4, C5=C6
Aromatic bonds: C8:C9, C8:C14, C9:C10, C10:C11, C11:C13, C13:C14

Angles: C1–O2–C3 114°, O2–C3–O4 125°, O2–C3–C5 111°, O4–C3–C5 124°, C3–C5–C6 147°, C3–C5–C7 147°, C6–C5–C7 65°, C5–C6–C7 64°, C5–C7–C6 51°, C5–C7–C8 121°, C6–C7–C8 121°, C7–C8–C9 120°, C7–C8–C14 122°, C9–C8–C14 118°, C8–C9–C10 121°, C9–C10–C11 121°, C10–C11–C12 121°, C10–C11–C13 118°, C12–C11–C13 121°, C11–C13–C14 121°, C8–C14–C13 121°

# C[S@@](=O)c1cc(C(C)(C)C)no1

atom x y z
C1 -1.359 -1.218 3.875
S2 -2.492 -0.511 2.673
O3 -2.630 0.927 2.975
C4 -1.348 -0.596 1.314
C5 -0.835 0.403 0.565
C6 -0.033 -0.291 -0.395
C7 0.792 0.316 -1.496
C8 1.519 -0.764 -2.290
C9 -0.140 1.101 -2.423
C10 1.811 1.271 -0.868
N11 -0.087 -1.587 -0.218
O12 -0.938 -1.797 0.882
H13 -1.077 -2.217 3.545
H14 -0.493 -0.565 3.953
H15 -1.894 -1.265 4.821
H16 -1.005 1.456 0.691
H17 0.816 -1.459 -2.746
H18 2.106 -0.295 -3.079
H19 2.189 -1.338 -1.651
H20 -0.879 0.441 -2.878
H21 -0.670 1.885 -1.882
H22 0.440 1.568 -3.219
H23 1.319 2.059 -0.297
H24 2.405 1.742 -1.652
H25 2.485 0.736 -0.201

Bonds of each atom but hydrogen, with their lengths:
C1: S2 1.797, H13 1.089, H14 1.087, H15 1.088
S2: C1 1.797, O3 1.476, C4 1.778
O3: S2 1.476
C4: S2 1.778, C5 1.350, O12 1.341
C5: C4 1.350, C6 1.431, H16 1.074
C6: C5 1.431, C7 1.504, N11 1.309
C7: C6 1.504, C8 1.525, C9 1.531, C10 1.531
C8: C7 1.525, H17 1.089, H18 1.090, H19 1.089
C9: C7 1.531, H20 1.090, H21 1.090, H22 1.090
C10: C7 1.531, H23 1.090, H24 1.091, H25 1.089
N11: C6 1.309, O12 1.407
O12: C4 1.341, N11 1.407

Double bond: S2=O3
Aromatic bonds: C4:C5, C4:O12, C5:C6, C6:N11, N11:O12

Angles: C1–S2–O3 108°, C1–S2–C4 95°, O3–S2–C4 105°, S2–C4–C5 129°, S2–C4–O12 119°, C5–C4–O12 112°, C4–C5–C6 103°, C5–C6–C7 127°, C5–C6–N11 111°, C7–C6–N11 121°, C6–C7–C8 111°, C6–C7–C9 108°, C6–C7–C10 108°, C8–C7–C9 110°, C8–C7–C10 110°, C9–C7–C10 109°, C6–N11–O12 106°, C4–O12–N11 108°

# CC[C@@H](Nc1cccs1)C(=O)O

atom x y z
C1 1.683 1.936 0.724
C2 0.216 1.652 0.438
C3 -0.223 0.264 0.921
N4 0.452 -0.799 0.212
C5 -0.131 -1.260 -0.959
C6 -1.121 -0.694 -1.717
C7 -1.416 -1.464 -2.883
C8 -0.655 -2.585 -2.991
S9 0.451 -2.722 -1.676
C10 0.055 0.084 2.397
O11 0.689 -0.818 2.877
O12 -0.507 1.059 3.131
H13 1.979 2.891 0.296
H14 2.312 1.159 0.296
H15 1.876 1.980 1.797
H16 -0.422 2.401 0.907
H17 0.034 1.692 -0.635
H18 -1.311 0.178 0.807
H19 0.798 -1.515 0.834
H20 -1.619 0.230 -1.468
H21 -2.169 -1.189 -3.605
H22 -0.675 -3.342 -3.756
H23 -0.298 0.862 4.053

Bonds of each atom but hydrogen, with their lengths:
C1: C2 1.521, H13 1.088, H14 1.087, H15 1.091
C2: C1 1.521, C3 1.534, H16 1.090, H17 1.089
C3: C2 1.534, N4 1.445, C10 1.513, H18 1.097
N4: C3 1.445, C5 1.387, H19 1.010
C5: N4 1.387, C6 1.369, S9 1.729
C6: C5 1.369, C7 1.428, H20 1.079
C7: C6 1.428, C8 1.359, H21 1.079
C8: C7 1.359, S9 1.724, H22 1.076
S9: C5 1.729, C8 1.724
C10: C3 1.513, O11 1.202, O12 1.344
O11: C10 1.202
O12: C10 1.344, H23 0.966

Double bond: C10=O11
Aromatic bonds: C5:C6, C5:S9, C6:C7, C7:C8, C8:S9

Angles: C1–C2–C3 113°, C2–C3–N4 112°, C2–C3–C10 111°, N4–C3–C10 108°, C3–N4–C5 118°, N4–C5–C6 129°, N4–C5–S9 119°, C6–C5–S9 111°, C5–C6–C7 112°, C6–C7–C8 113°, C7–C8–S9 111°, C5–S9–C8 92°, C3–C10–O11 125°, C3–C10–O12 112°, O11–C10–O12 123°

# C(=C/[C@@H]1C[C@@H]1Oc1ccccc1)/c1ccco1

atom x y z
C1 1.548 -1.445 -0.330
C2 2.012 -0.193 -0.184
C3 1.673 0.979 -1.011
C4 2.427 2.273 -0.777
C5 1.014 2.169 -0.344
O6 0.805 2.136 1.035
C7 -0.326 1.489 1.461
C8 -1.170 0.769 0.621
C9 -2.289 0.141 1.163
C10 -2.571 0.228 2.520
C11 -1.716 0.954 3.347
C12 -0.598 1.583 2.824
C13 0.584 -1.953 -1.276
C14 0.100 -3.218 -1.444
C15 -0.869 -3.153 -2.490
C16 -0.905 -1.857 -2.884
O17 -0.031 -1.109 -2.159
H18 1.904 -2.199 0.361
H19 2.693 -0.017 0.638
H20 1.340 0.779 -2.017
H21 2.663 2.896 -1.626
H22 3.164 2.258 0.014
H23 0.245 2.695 -0.896
H24 -0.952 0.671 -0.431
H25 -2.938 -0.426 0.510
H26 -3.441 -0.262 2.930
H27 -1.923 1.030 4.405
H28 0.077 2.150 3.450
H29 0.403 -4.083 -0.882
H30 -1.456 -3.958 -2.895
H31 -1.468 -1.328 -3.630

Bonds of each atom but hydrogen, with their lengths:
C1: C2 1.343, C13 1.443, H18 1.083
C2: C1 1.343, C3 1.474, H19 1.082
C3: C2 1.474, C4 1.516, C5 1.515, H20 1.078
C4: C3 1.516, C5 1.482, H21 1.079, H22 1.081
C5: C3 1.515, C4 1.482, O6 1.395, H23 1.083
O6: C5 1.395, C7 1.371
C7: O6 1.371, C8 1.392, C12 1.393
C8: C7 1.392, C9 1.393, H24 1.079
C9: C8 1.393, C10 1.389, H25 1.081
C10: C9 1.389, C11 1.394, H26 1.079
C11: C10 1.394, C12 1.385, H27 1.081
C12: C7 1.393, C11 1.385, H28 1.081
C13: C1 1.443, C14 1.365, O17 1.368
C14: C13 1.365, C15 1.427, H29 1.075
C15: C14 1.427, C16 1.355, H30 1.075
C16: C15 1.355, O17 1.360, H31 1.074
O17: C13 1.368, C16 1.360

Double bond: C1=C2
Aromatic bonds: C7:C8, C7:C12, C8:C9, C9:C10, C10:C11, C11:C12, C13:C14, C13:O17, C14:C15, C15:C16, C16:O17

Angles: C2–C1–C13 129°, C1–C2–C3 127°, C2–C3–C4 119°, C2–C3–C5 119°, C4–C3–C5 59°, C3–C4–C5 61°, C3–C5–C4 61°, C3–C5–O6 119°, C4–C5–O6 116°, C5–O6–C7 116°, O6–C7–C8 124°, O6–C7–C12 116°, C8–C7–C12 120°, C7–C8–C9 119°, C8–C9–C10 121°, C9–C10–C11 119°, C10–C11–C12 121°, C7–C12–C11 120°, C1–C13–C14 130°, C1–C13–O17 120°, C14–C13–O17 109°, C13–C14–C15 107°, C14–C15–C16 106°, C15–C16–O17 111°, C13–O17–C16 107°

# O=C/C(O)=C\C(=O)Cc1ccc([N+](=O)[O-])cc1

atom x y z
O1 -2.542 -3.075 3.344
C2 -2.345 -2.589 2.249
C3 -2.125 -1.113 2.170
O4 -2.180 -0.511 3.361
C5 -1.883 -0.401 1.050
C6 -1.802 -0.947 -0.316
O7 -1.962 -2.119 -0.606
C8 -1.453 0.072 -1.388
C9 -0.015 0.501 -1.235
C10 1.004 -0.440 -1.400
C11 2.334 -0.082 -1.237
C12 2.627 1.232 -0.903
N13 4.032 1.621 -0.726
O14 4.884 0.767 -0.922
O15 4.262 2.775 -0.396
C16 1.643 2.190 -0.731
C17 0.317 1.812 -0.901
H18 -2.319 -3.169 1.326
H19 -2.355 -1.217 4.007
H20 -1.729 0.664 1.168
H21 -2.109 0.939 -1.300
H22 -1.616 -0.403 -2.353
H23 0.751 -1.461 -1.652
H24 3.134 -0.793 -1.362
H25 1.918 3.201 -0.473
H26 -0.466 2.549 -0.775

Bonds of each atom but hydrogen, with their lengths:
O1: C2 1.214
C2: O1 1.214, C3 1.494, H18 1.090
C3: C2 1.494, O4 1.336, C5 1.349
O4: C3 1.336, H19 0.973
C5: C3 1.349, C6 1.473, H20 1.083
C6: C5 1.473, O7 1.218, C8 1.520
O7: C6 1.218
C8: C6 1.520, C9 1.508, H21 1.091, H22 1.088
C9: C8 1.508, C10 1.397, C17 1.393
C10: C9 1.397, C11 1.387, H23 1.082
C11: C10 1.387, C12 1.387, H24 1.078
C12: C11 1.387, N13 1.469, C16 1.384
N13: C12 1.469, O14 1.222, O15 1.222
O14: N13 1.222
O15: N13 1.222
C16: C12 1.384, C17 1.389, H25 1.079
C17: C9 1.393, C16 1.389, H26 1.083

Double bonds: O1=C2, C3=C5, C6=O7, N13=O14
Aromatic bonds: C9:C10, C9:C17, C10:C11, C11:C12, C12:C16, C16:C17

Angles: O1–C2–C3 118°, C2–C3–O4 113°, C2–C3–C5 126°, O4–C3–C5 121°, C3–C5–C6 126°, C5–C6–O7 125°, C5–C6–C8 115°, O7–C6–C8 120°, C6–C8–C9 110°, C8–C9–C10 119°, C8–C9–C17 121°, C10–C9–C17 119°, C9–C10–C11 121°, C10–C11–C12 118°, C11–C12–N13 119°, C11–C12–C16 122°, N13–C12–C16 119°, C12–N13–O14 118°, C12–N13–O15 118°, O14–N13–O15 125°, C12–C16–C17 118°, C9–C17–C16 121°

# CSc1ccc([N+](=O)[O-])[nH]1

atom x y z
C1 1.301 0.633 2.605
S2 2.158 0.209 1.067
C3 0.823 0.233 -0.051
C4 0.322 1.262 -0.836
C5 -0.760 0.753 -1.583
C6 -0.872 -0.570 -1.225
N7 -1.780 -1.569 -1.672
O8 -2.622 -1.243 -2.495
O9 -1.649 -2.694 -1.193
N10 0.077 -0.884 -0.306
H11 0.835 1.609 2.522
H12 2.064 0.659 3.379
H13 0.560 -0.121 2.858
H14 0.713 2.263 -0.856
H15 -1.385 1.263 -2.294
H16 0.211 -1.802 0.082

Bonds of each atom but hydrogen, with their lengths:
C1: S2 1.811, H11 1.085, H12 1.087, H13 1.087
S2: C1 1.811, C3 1.741
C3: S2 1.741, C4 1.388, N10 1.367
C4: C3 1.388, C5 1.410, H14 1.075
C5: C4 1.410, C6 1.375, H15 1.075
C6: C5 1.375, N7 1.422, N10 1.358
N7: C6 1.422, O8 1.222, O9 1.230
O8: N7 1.222
O9: N7 1.230
N10: C3 1.367, C6 1.358, H16 1.006

Double bond: N7=O8
Aromatic bonds: C3:C4, C3:N10, C4:C5, C5:C6, C6:N10

Angles: C1–S2–C3 100°, S2–C3–C4 131°, S2–C3–N10 122°, C4–C3–N10 108°, C3–C4–C5 108°, C4–C5–C6 106°, C5–C6–N7 130°, C5–C6–N10 110°, N7–C6–N10 120°, C6–N7–O8 118°, C6–N7–O9 117°, O8–N7–O9 125°, C3–N10–C6 109°

# COC(CC1CCC1)(OC)P(C)C

atom x y z
C1 -0.267 1.022 2.791
O2 -0.187 -0.217 2.099
C3 0.190 -0.129 0.739
C4 -0.721 0.811 -0.049
C5 -0.543 0.772 -1.553
C6 -1.321 1.805 -2.399
C7 -0.106 1.865 -3.350
C8 0.756 1.306 -2.197
O9 1.474 0.442 0.613
C10 2.537 -0.305 1.175
P11 0.118 -1.887 0.026
C12 0.547 -2.923 1.486
C13 -1.704 -2.134 0.108
H14 0.616 1.634 2.605
H15 -0.320 0.773 3.847
H16 -1.161 1.580 2.511
H17 -0.513 1.827 0.296
H18 -1.758 0.583 0.211
H19 -0.743 -0.228 -1.944
H20 -1.429 2.742 -1.848
H21 -2.288 1.514 -2.804
H22 -0.204 1.140 -4.157
H23 0.165 2.831 -3.770
H24 1.179 2.107 -1.590
H25 1.537 0.586 -2.429
H26 2.317 -0.596 2.203
H27 2.746 -1.197 0.580
H28 3.409 0.341 1.159
H29 1.621 -2.941 1.655
H30 0.043 -2.579 2.387
H31 0.228 -3.940 1.256
H32 -2.100 -1.840 1.081
H33 -2.211 -1.575 -0.676
H34 -1.903 -3.192 -0.052

Bonds of each atom but hydrogen, with their lengths:
C1: O2 1.421, H14 1.090, H15 1.086, H16 1.090
O2: C1 1.421, C3 1.414
C3: O2 1.414, C4 1.528, O9 1.411, P11 1.898
C4: C3 1.528, C5 1.515, H17 1.093, H18 1.093
C5: C4 1.515, C6 1.545, C8 1.545, H19 1.092
C6: C5 1.545, C7 1.544, H20 1.092, H21 1.088
C7: C6 1.544, C8 1.544, H22 1.089, H23 1.088
C8: C5 1.545, C7 1.544, H24 1.090, H25 1.087
O9: C3 1.411, C10 1.416
C10: O9 1.416, H26 1.091, H27 1.092, H28 1.085
P11: C3 1.898, C12 1.841, C13 1.840
C12: P11 1.841, H29 1.087, H30 1.088, H31 1.090
C13: P11 1.840, H32 1.091, H33 1.088, H34 1.088

Angles: C1–O2–C3 115°, O2–C3–C4 112°, O2–C3–O9 111°, O2–C3–P11 107°, C4–C3–O9 104°, C4–C3–P11 111°, O9–C3–P11 112°, C3–C4–C5 115°, C4–C5–C6 118°, C4–C5–C8 120°, C6–C5–C8 88°, C5–C6–C7 88°, C6–C7–C8 88°, C5–C8–C7 88°, C3–O9–C10 116°, C3–P11–C12 102°, C3–P11–C13 98°, C12–P11–C13 97°